A relaxed molecule, calculated positions (Å). Atoms in the order of the SMILES, hydrogens last

atom x y z
C1 1.576 1.852 0.541
C2 0.676 0.873 0.566
C3 -0.560 0.884 -0.275
S4 -0.539 -0.388 -1.583
C5 -0.096 -1.831 -0.689
C6 0.996 -2.504 -1.047
Cl7 1.405 -4.021 -0.345
C8 -1.821 0.801 0.571
F9 -2.925 0.883 -0.167
F10 -1.883 -0.342 1.268
F11 -1.856 1.803 1.455
H12 2.468 1.805 1.148
H13 1.446 2.720 -0.091
H14 0.822 0.007 1.200
H15 -0.631 1.822 -0.825
H16 -0.760 -2.202 0.078
H17 1.685 -2.161 -1.804

Bonds of each atom but hydrogen, with their lengths:
C1: C2 1.330, H12 1.080, H13 1.082
C2: C1 1.330, C3 1.495, H14 1.083
C3: C2 1.495, S4 1.825, C8 1.521, H15 1.090
S4: C3 1.825, C5 1.754
C5: S4 1.754, C6 1.332, H16 1.080
C6: C5 1.332, Cl7 1.721, H17 1.080
Cl7: C6 1.721
C8: C3 1.521, F9 1.330, F10 1.340, F11 1.337
F9: C8 1.330
F10: C8 1.340
F11: C8 1.337

Double bonds: C1=C2, C5=C6

C3 [C@@H]: H15, S4, C8 clockwise seen from C2
C5=C6 E: S4 and Cl7 on opposite sides

SMILES: C=C[C@@H](S/C=C/Cl)C(F)(F)F